# Computed enthalpies of isomers (gas phase, 298.15 K)

## C8H16N2O (±0.9 kJ/mol)

isomer: relative enthalpy (kJ/mol)
CC[C@H]1CCC[C@H](C(N)=O)N1: 12
CC[C@H]1CCC[C@@H](C(N)=O)N1: 0

## C9H10S (±0.8 kJ/mol)

C=C/C=C(/C)c1cccs1: 5
C=C/C=C(\C)c1cccs1: 0

## C13H17N (±3 kJ/mol)

c1cc([C@H]2CC[C@@H]2C2CCC2)ccn1: 163
Cc1ccc([C@H]2C=C(N(C)C)C2)cc1: 158
CC/C=C(\c1ccc(N)cc1)C1CC1: 122
C=C(C)[C@H]1CC[C@@H]1c1ccc(N)cc1: 103
CN(C)C1=CCC[C@H]1c1ccccc1: 80
CC(C)C1=CCC[C@H]1c1ccncc1: 44
CC[C@H]1CCC=C1c1ccc(N)cc1: 19
c1cc([C@H]2C[C@@H]3CCC[C@H]2C3)ccn1: 0

## C12H24N2O3S (±1.2 kJ/mol)

CC[C@H]1CCC[C@@H]2CCC[C@]2(O)N[C@H]1S(N)(=O)=O: 25
CC[C@H]1CCC[C@H]2CCC[C@]2(O)N[C@@H]1S(N)(=O)=O: 12
CC[C@H]1CCC[C@H]2CCC[C@@]2(O)N[C@H]1S(N)(=O)=O: 11
CC[C@H]1CCC[C@H]2CCC[C@@]2(O)N[C@@H]1S(N)(=O)=O: 0